## Calculated geometry (gas phase, Å, at the energy minimum)

24
C10H12OSi
C 1.1642 0.3150 0.7764
C 2.6708 0.4194 -1.5829
C -4.5637 -0.1658 -1.1221
C -3.4425 -0.5941 -0.9475
H 0.5719 -0.5939 2.6213
C 2.5351 -0.7794 -0.8918
H -5.5479 0.2054 -1.2770
H -1.8108 0.0249 2.4895
H 3.0085 -1.6764 -1.2661
C 0.2777 0.2429 1.9874
H -1.5137 0.9110 0.9907
H 0.8369 2.4112 0.4549
H 2.1646 2.5058 -1.6208
C 1.7867 -0.8290 0.2798
H 0.3645 1.1570 2.5784
C 1.3132 1.5139 0.0789
C -1.1833 0.0624 1.5991
C 2.0599 1.5688 -1.0922
Si -1.7428 -1.2190 -0.6869
H -0.8496 -0.3820 -1.5059
H 1.6744 -1.7650 0.8110
O -1.3519 -1.1604 0.8963
H -1.6722 -2.6315 -1.0758
H 3.2498 0.4588 -2.4945

Structure: C#C[SiH2]OCCc1ccccc1

19
C5H11NOSi
H 1.4668 1.8562 -0.7177
H -0.0300 -0.3368 -2.6249
C -1.0110 2.3699 2.1154
C -1.6143 -0.8528 -0.5394
H 1.4868 -0.6222 -1.7669
H -2.0705 -0.4848 0.3777
H -2.1059 -0.3751 -1.3849
H 0.8585 -2.0543 0.4379
Si 1.4856 1.3932 0.6776
H -1.8763 2.7138 2.6285
H 2.6635 1.9498 1.3569
H -0.1650 -0.9990 1.4490
O 1.6458 -0.2346 0.8441
C -0.0205 1.9867 1.5294
H 0.3422 -1.9590 -2.0014
N -0.2058 -0.5065 -0.5525
C 0.4310 -0.8817 -1.8033
H -1.7862 -1.9359 -0.6131
C 0.5053 -1.0268 0.5876

Structure: C#C[SiH2]OCN(C)C

18
C5H9NO2Si
C -0.5558 1.1884 -0.1283
H -0.1970 0.7841 0.8181
H -0.2937 -1.5410 0.1089
H 3.0305 -1.2596 2.3323
C 2.7607 -0.7011 1.4682
H -1.2129 -1.1484 1.5599
C -1.2941 -1.5195 0.5386
H -1.7116 -2.5197 0.5498
H 2.5529 0.3120 -2.2057
O 0.3569 0.8498 -1.1682
C 2.4629 -0.0659 0.4788
H 2.4613 2.2807 -0.7911
O -3.2360 -1.0553 -0.7793
H -2.4211 1.1839 -1.0621
H -0.6188 2.2732 -0.0505
C -2.2115 -0.6445 -0.2758
N -1.8533 0.6802 -0.3999
Si 1.9808 0.9027 -0.9938

Structure: C#C[SiH2]OCNC(C)=O